# Geometry (calculated, isolated molecules, Å, at the energy minimum)

## CC(=O)O[C@@H](Cc1cccs1)[S@](C)=O, C9H12O3S2

26
CC(=O)O[C@@H](Cc1cccs1)[S@](C)=O C9H12O3S2
C 0.732 2.641 0.592
C 1.042 1.384 -0.158
O 2.138 0.964 -0.415
O -0.109 0.757 -0.515
C 0.015 -0.528 -1.103
C -0.962 -1.460 -0.403
C -0.662 -1.582 1.056
C -1.238 -0.897 2.090
C -0.667 -1.213 3.354
C 0.339 -2.130 3.255
S 0.590 -2.613 1.631
S -0.417 -0.506 -2.883
C 0.618 0.884 -3.337
O -1.824 -0.058 -2.997
H 0.031 3.249 0.025
H 0.255 2.378 1.535
H 1.649 3.186 0.778
H 1.048 -0.873 -1.039
H -0.925 -2.434 -0.896
H -1.968 -1.062 -0.542
H -2.044 -0.193 1.942
H -0.990 -0.785 4.290
H 0.936 -2.554 4.044
H 1.652 0.674 -3.069
H 0.248 1.769 -2.824
H 0.514 1.004 -4.412

Rotational constants (GHz): 0.853, 0.370, 0.311

## CC(=O)O[C@@H](Cc1cccs1)[N+](=O)[O-], C8H9NO4S

23
CC(=O)O[C@@H](Cc1cccs1)[N+](=O)[O-] C8H9NO4S
C 3.394 0.074 -0.847
C 2.575 -0.702 0.129
O 2.861 -1.737 0.658
O 1.385 -0.061 0.361
C 0.473 -0.763 1.136
C -0.639 0.171 1.584
C -1.415 0.761 0.450
C -2.538 0.245 -0.138
C -3.006 1.033 -1.223
C -2.230 2.136 -1.435
S -0.929 2.214 -0.328
N -0.140 -1.883 0.302
O 0.166 -1.979 -0.867
O -0.926 -2.595 0.906
H 4.373 -0.381 -0.941
H 2.883 0.067 -1.808
H 3.479 1.108 -0.522
H 0.950 -1.280 1.964
H -0.172 0.945 2.192
H -1.309 -0.400 2.224
H -3.004 -0.671 0.197
H -3.876 0.794 -1.814
H -2.355 2.904 -2.179

Rotational constants (GHz): 0.997, 0.469, 0.378

## CC(=O)O[C@@H](Cc1ccncc1)C(F)(F)F, C10H10F3NO2

26
CC(=O)O[C@@H](Cc1ccncc1)C(F)(F)F C10H10F3NO2
C -0.295 -3.042 -0.386
C 0.217 -1.754 -0.947
O -0.039 -1.299 -2.027
O 1.016 -1.129 -0.035
C 1.502 0.155 -0.397
C 0.978 1.188 0.592
C -0.523 1.226 0.559
C -1.210 1.918 -0.434
C -2.598 1.881 -0.450
N -3.334 1.212 0.442
C -2.669 0.552 1.392
C -1.283 0.527 1.491
C 3.017 0.073 -0.390
F 3.453 -0.852 -1.243
F 3.540 1.248 -0.757
F 3.503 -0.226 0.816
H -1.066 -2.815 0.349
H -0.721 -3.638 -1.185
H 0.503 -3.580 0.117
H 1.194 0.388 -1.416
H 1.328 0.929 1.591
H 1.392 2.161 0.328
H -0.678 2.480 -1.191
H -3.147 2.413 -1.216
H -3.275 0.017 2.111
H -0.804 -0.030 2.284

Rotational constants (GHz): 0.851, 0.357, 0.303